## Bond dissociation enthalpies (calculated, gas phase, 298.15 K, ±0.5 kcal/mol)

### CC(=O)OCC(=O)NCN

bond  radicals formed                              bond dissociation enthalpy (kcal/mol)
C-C   methyl radical ([CH3]) + NCNC(=O)CO[C]=O     95.0
C-O   acetyl radical (C[C]=O) + NCNC(=O)C[O]       98.0
C-O   CC([O])=O + [CH2]C(=O)NCN                    84.2
C-C   [CH2]OC(C)=O + NCN[C]=O                      86.3
C-N   CC(=O)OC[C]=O + [NH]CN                       98.3
C-N   CC(=O)OCC([NH])=O + [CH2]N                   93.7
C-N   [CH2]NC(=O)COC(C)=O + amino radical ([NH2])  82.8
C-H   [CH2]C(=O)OCC(=O)NCN + hydrogen atom ([H])   98.6
C-H   CC(=O)O[CH]C(=O)NCN + hydrogen atom ([H])    92.8
N-H   CC(=O)OCC(=O)[N]CN + hydrogen atom ([H])     108.6
C-H   CC(=O)OCC(=O)N[CH]N + hydrogen atom ([H])    93.8
N-H   CC(=O)OCC(=O)NC[NH] + hydrogen atom ([H])    103.0

### CC(=O)OCC(=O)NCN(C)C

bond  radicals formed                                 bond dissociation enthalpy (kcal/mol)
C-C   methyl radical ([CH3]) + CN(C)CNC(=O)CO[C]=O    95.0
C-O   acetyl radical (C[C]=O) + CN(C)CNC(=O)C[O]      97.9
C-O   CC([O])=O + [CH2]C(=O)NCN(C)C                   84.6
C-C   [CH2]OC(C)=O + CN(C)CN[C]=O                     85.9
C-N   CC(=O)OC[C]=O + CN(C)C[NH]                      98.7
C-N   CC(=O)OCC([NH])=O + [CH2]N(C)C                  91.9
C-N   [CH2]NC(=O)COC(C)=O + C[N]C                     75.8
C-N   C[N]CNC(=O)COC(C)=O + methyl radical ([CH3])    79.8
C-H   [CH2]C(=O)OCC(=O)NCN(C)C + hydrogen atom ([H])  98.6
C-H   CC(=O)O[CH]C(=O)NCN(C)C + hydrogen atom ([H])   92.9
N-H   CC(=O)OCC(=O)[N]CN(C)C + hydrogen atom ([H])    108.5
C-H   CC(=O)OCC(=O)N[CH]N(C)C + hydrogen atom ([H])   92.3
C-H   [CH2]N(C)CNC(=O)COC(C)=O + hydrogen atom ([H])  92.2